Electron affinities of radicals (calculated, isolated molecules, 298.15 K, from a machine-learned potential, ±0.5 kcal/mol):

radical: anion | electron affinity (kcal/mol)
- [NH]NC1CNC(NO)N1: [NH-]NC1CNC(NO)N1 | 20.6
- N[N]C1CNC(NO)N1: N[N-]C1CNC(NO)N1 | 16.0
- NNC1C[N]C(NO)N1: NNC1C[N-]C(NO)N1 | 36.8
- NNC1CNC([N]O)N1: NNC1CNC([N-]O)N1 | 22.3
- NNC1CNC(N[O])N1: NNC1CNC(N[O-])N1 | 27.4
- NNC1CNC(NO)[N]1: NNC1CNC(NO)[N-]1 | 51.6